Molecules relaxed and distorted, calculated positions (Å). Atoms in the order of the SMILES, hydrogens last

**C=CC[C@@H](C=C)O/C=C\Br**

219.6 kJ/mol higher:
21
positions
C 1.781 1.710 -2.315
C 1.201 1.524 -1.212
C 1.447 0.602 -0.168
C 0.154 -0.408 0.115
C 0.430 -1.502 1.099
C 0.361 -2.700 0.755
O -0.771 0.444 0.585
C -2.065 0.021 0.696
C -3.058 0.585 1.104
Br -2.976 2.382 1.706
H 2.570 1.104 -2.541
H 1.530 2.501 -3.001
H 0.277 2.223 -0.887
H 1.654 0.897 0.801
H 2.252 -0.136 -0.604
H -0.104 -0.720 -0.863
H 0.794 -1.110 2.054
H 0.625 -3.508 1.395
H 0.066 -3.034 -0.273
H -2.153 -1.057 0.326
H -4.078 0.224 1.129

Relaxed:
21
positions
C 1.807 1.724 -2.305
C 1.149 1.594 -1.154
C 1.417 0.507 -0.161
C 0.198 -0.372 0.082
C 0.483 -1.483 1.041
C 0.369 -2.771 0.728
O -0.810 0.503 0.616
C -2.050 -0.026 0.672
C -3.105 0.655 1.112
Br -2.977 2.426 1.714
H 2.597 1.035 -2.581
H 1.580 2.521 -2.996
H 0.363 2.295 -0.900
H 1.710 0.935 0.801
H 2.234 -0.127 -0.508
H -0.158 -0.780 -0.869
H 0.801 -1.178 2.033
H 0.600 -3.549 1.442
H 0.047 -3.081 -0.258
H -2.167 -1.050 0.341
H -4.088 0.220 1.147

**NCCC(=O)OC(=O)CS**

Relaxed:
19
positions
N -0.884 2.272 1.133
C -1.042 2.266 -0.318
C 0.065 1.450 -0.959
C 0.001 0.003 -0.572
O -0.863 -0.518 0.083
O 1.049 -0.682 -1.101
C 1.280 -2.020 -0.745
O 1.611 -2.773 -1.601
C 1.224 -2.344 0.727
S -0.075 -3.539 1.125
H -1.202 1.389 1.510
H -1.460 2.991 1.545
H -0.954 3.291 -0.676
H -2.011 1.883 -0.651
H 0.018 1.496 -2.048
H 1.043 1.831 -0.662
H 1.126 -1.455 1.340
H 2.160 -2.845 0.966
H -1.087 -2.694 0.907

311.6 kJ/mol higher:
19
positions
N -0.903 2.340 1.106
C -0.968 2.239 -0.248
C 0.188 1.467 -1.000
C 0.007 0.043 -0.669
O -0.861 -0.495 0.053
O 0.931 -0.683 -1.102
C 1.146 -2.082 -0.861
O 1.668 -2.714 -1.552
C 1.343 -2.299 0.779
S -0.007 -3.508 1.221
H -1.211 1.399 1.588
H -1.462 3.002 1.521
H -0.940 3.348 -0.610
H -2.038 1.747 -0.577
H 0.030 1.518 -2.056
H 1.125 1.784 -0.752
H 1.086 -1.490 1.439
H 2.160 -2.781 1.120
H -1.138 -2.926 0.891